Conformers of CN(C)C[Si](C)(C)c1[nH]c(C(=O)O)nc1CSc1ccccc1 (calculated, isolated molecules, atoms numbered as in the SMILES, hydrogens last, from a machine-learned potential, ±0.4 kJ/mol)

conformer: shape, ΔE (kJ/mol)
- 1: C1-N2-C4-Si5 -173°; N2-C4-Si5-C6 153°; C4-Si5-C8-N9 -3°; N9-C10-C11-O12 0°; C10-C11-O13-H39 0°; hydrogen bond N9-H···N2 1.98 Å; hydrogen bond O13-H···N14 2.13 Å, 0.00
- 2: C1-N2-C4-Si5 66°; N2-C4-Si5-C6 -83°; C4-Si5-C8-N9 -11°; N9-C10-C11-O12 179°; C10-C11-O13-H39 180°; hydrogen bond N9-H···N2 1.99 Å, 21.77
- 3: C1-N2-C4-Si5 73°; N2-C4-Si5-C6 -74°; C4-Si5-C8-N9 -24°; N9-C10-C11-O12 0°; C10-C11-O13-H39 -180°; hydrogen bond N9-H···N2 2.00 Å, 21.90
- 4: C1-N2-C4-Si5 67°; N2-C4-Si5-C6 41°; C4-Si5-C8-N9 37°; N9-C10-C11-O12 -1°; C10-C11-O13-H39 -1°; hydrogen bond O13-H···N14 2.16 Å, 26.37
- 5: C1-N2-C4-Si5 -171°; N2-C4-Si5-C6 -83°; C4-Si5-C8-N9 -11°; N9-C10-C11-O12 -180°; C10-C11-O13-H39 180°; hydrogen bond N9-H···N2 2.01 Å, 29.15